Calculated electron affinities of radicals (isolated molecules, 298.15 K, machine-learned potential, ±1.9 kJ/mol)

| radical | anion | electron affinity (kJ/mol) |
| --- | --- | --- |
| COc1nc([NH])cs1 | COc1nc([NH-])cs1 | 133.6 |
| COc1nc([O])cs1 | COc1nc([O-])cs1 | 192.9 |
| [CH2]C(=O)Oc1csc(OC)n1 | [CH2-]C(=O)Oc1csc(OC)n1 | 213.5 |